## Calculated bond strengths (isolated molecules, 298.15 K, from a machine-learned potential, ±0.5 kcal/mol)

### CSC=CN(C)CCC#N

| bond | radicals formed | bond dissociation enthalpy (kcal/mol) |
| --- | --- | --- |
| C-S | methyl radical, [CH3] + CN(C=C[S])CCC#N | 57.0 |
| C-N | CSC=C[N]CCC#N + methyl radical, [CH3] | 61.4 |
| C-N | C[N]C=CSC + [CH2]CC#N | 64.4 |
| C-C | [CH2]N(C)C=CSC + [CH2]C#N | 72.9 |
| C-S | C[S] + [CH]=CN(C)CCC#N | 85.5 |
| C-H | [CH2]N(C=CSC)CCC#N + hydrogen atom, [H] | 91.2 |
| C-H | CSC=CN(C)C[CH]C#N + hydrogen atom, [H] | 93.2 |
| C-H | [CH2]SC=CN(C)CCC#N + hydrogen atom, [H] | 93.7 |
| C-H | CSC=CN(C)[CH]CC#N + hydrogen atom, [H] | 93.9 |
| C-N | [CH]=CSC + C[N]CCC#N | 94.7 |
| C-H | CS[C]=CN(C)CCC#N + hydrogen atom, [H] | 101.1 |
| C-H | CSC=[C]N(C)CCC#N + hydrogen atom, [H] | 104.2 |
| C-C | [CH2]CN(C)C=CSC + [C]#N | 120.2 |

### CSC=CN(C)CCCl

| bond | radicals formed | bond dissociation enthalpy (kcal/mol) |
| --- | --- | --- |
| C-S | methyl radical, [CH3] + CN(C=C[S])CCCl | 57.9 |
| C-N | CSC=C[N]CCCl + methyl radical, [CH3] | 62.2 |
| C-N | C[N]C=CSC + [CH2]CCl | 63.4 |
| C-C | [CH2]N(C)C=CSC + [CH2]Cl | 78.8 |
| C-Cl | [CH2]CN(C)C=CSC + chlorine atom, [Cl] | 84.5 |
| C-S | C[S] + [CH]=CN(C)CCCl | 86.1 |
| C-H | CSC=CN(C)[CH]CCl + hydrogen atom, [H] | 87.5 |
| C-H | [CH2]N(C=CSC)CCCl + hydrogen atom, [H] | 91.3 |
| C-H | [CH2]SC=CN(C)CCCl + hydrogen atom, [H] | 93.8 |
| C-N | [CH]=CSC + C[N]CCCl | 95.4 |
| C-H | CSC=CN(C)C[CH]Cl + hydrogen atom, [H] | 97.5 |
| C-H | CS[C]=CN(C)CCCl + hydrogen atom, [H] | 102.3 |
| C-H | CSC=[C]N(C)CCCl + hydrogen atom, [H] | 104.6 |

### CSCN(C)C=CC1CC1

| bond | radicals formed | bond dissociation enthalpy (kcal/mol) |
| --- | --- | --- |
| C-N | [CH2]SC + C[N]C=CC1CC1 | 60.5 |
| C-S | C[S] + [CH2]N(C)C=CC1CC1 | 65.4 |
| C-N | CSC[N]C=CC1CC1 + methyl radical, [CH3] | 65.8 |
| C-S | methyl radical, [CH3] + CN(C=CC1CC1)C[S] | 74.2 |
| C-H | CS[CH]N(C)C=CC1CC1 + hydrogen atom, [H] | 88.7 |
| C-H | [CH2]N(C=CC1CC1)CSC + hydrogen atom, [H] | 92.0 |
| C-H | CSCN(C)C=C[C]1CC1 + hydrogen atom, [H] | 93.5 |
| C-H | [CH2]SCN(C)C=CC1CC1 + hydrogen atom, [H] | 94.4 |
| C-N | C[N]CSC + [CH]=CC1CC1 | 95.7 |
| C-H | CSCN(C)[C]=CC1CC1 + hydrogen atom, [H] | 106.9 |
| C-H | CSCN(C)C=[C]C1CC1 + hydrogen atom, [H] | 108.2 |
| C-H | CSCN(C)C=CC1[CH]C1 + hydrogen atom, [H] | 108.3 |
| C-C | [CH]=CN(C)CSC + [CH]1CC1 | 112.0 |

### CSCN(C)C=CN

| bond | radicals formed | bond dissociation enthalpy (kcal/mol) |
| --- | --- | --- |
| C-N | [CH2]SC + C[N]C=CN | 51.9 |
| C-N | CSC[N]C=CN + methyl radical, [CH3] | 57.6 |
| C-S | C[S] + [CH2]N(C)C=CN | 66.7 |
| C-S | methyl radical, [CH3] + CN(C=CN)C[S] | 68.8 |
| N-H | CSCN(C)C=C[NH] + hydrogen atom, [H] | 79.7 |
| C-H | CS[CH]N(C)C=CN + hydrogen atom, [H] | 89.4 |
| C-H | [CH2]N(C=CN)CSC + hydrogen atom, [H] | 91.9 |
| C-H | [CH2]SCN(C)C=CN + hydrogen atom, [H] | 93.4 |
| C-N | C[N]CSC + [CH]=CN | 94.4 |
| C-N | [CH]=CN(C)CSC + amino radical, [NH2] | 100.9 |
| C-H | CSCN(C)[C]=CN + hydrogen atom, [H] | 104.3 |
| C-H | CSCN(C)C=[C]N + hydrogen atom, [H] | 106.7 |

### Cc1ccc(C=CN(C)C)cc1

| bond | radicals formed | bond dissociation enthalpy (kcal/mol) |
| --- | --- | --- |
| C-N | C[N]C=Cc1ccc(C)cc1 + methyl radical, [CH3] | 63.0 |
| C-H | [CH2]c1ccc(C=CN(C)C)cc1 + hydrogen atom, [H] | 87.4 |
| C-H | [CH2]N(C)C=Cc1ccc(C)cc1 + hydrogen atom, [H] | 90.4 |
| C-N | [CH]=Cc1ccc(C)cc1 + C[N]C | 95.8 |
| C-C | methyl radical, [CH3] + CN(C)C=Cc1cc[c]cc1 | 103.3 |
| C-H | Cc1ccc([C]=CN(C)C)cc1 + hydrogen atom, [H] | 105.5 |
| C-H | Cc1ccc(C=[C]N(C)C)cc1 + hydrogen atom, [H] | 105.5 |
| C-H | Cc1[c]cc(C=CN(C)C)cc1 + hydrogen atom, [H] | 112.2 |
| C-H | Cc1c[c]c(C=CN(C)C)cc1 + hydrogen atom, [H] | 112.5 |
| C-C | Cc1cc[c]cc1 + [CH]=CN(C)C | 117.9 |

### C#CC=CN=[N+]=[N-]

| bond | radicals formed | bond dissociation enthalpy (kcal/mol) |
| --- | --- | --- |
| C-N | [CH]=CC#C + [N]=[N+]=[N-] | 88.5 |
| C-H | C#C[C]=CN=[N+]=[N-] + hydrogen atom, [H] | 104.2 |
| C-H | C#CC=[C]N=[N+]=[N-] + hydrogen atom, [H] | 110.0 |
| C-H | [C]#CC=CN=[N+]=[N-] + hydrogen atom, [H] | 127.6 |
| C-C | [C]#C + [CH]=CN=[N+]=[N-] | 139.9 |